Calculated conformers (isolated molecules, atoms numbered as in the SMILES, hydrogens last, ±0.1 kcal/mol)

**COP(=O)(OC)OC1CCCCC1**

conformer	shape	energy above the lowest (kcal/mol)
1	C1-O2-P3-O4 43°; O2-P3-O5-C6 169°; O2-P3-O7-C8 -82°; P3-O7-C8-C9 123°; O7 on C8 axial	0.00
2	C1-O2-P3-O4 42°; O2-P3-O5-C6 170°; O2-P3-O7-C8 -84°; P3-O7-C8-C9 -90°	5.86
3	C1-O2-P3-O4 43°; O2-P3-O5-C6 170°; O2-P3-O7-C8 -85°; P3-O7-C8-C9 145°	5.87
4	C1-O2-P3-O4 -40°; O2-P3-O5-C6 73°; O2-P3-O7-C8 53°; P3-O7-C8-C9 -126°	6.44
5	C1-O2-P3-O4 180°; O2-P3-O5-C6 177°; O2-P3-O7-C8 -88°; P3-O7-C8-C9 147°	6.56

**CS[C@@](N)(O)CC1CCC1**

conformer	shape	energy above the lowest (kcal/mol)
1	C1-S2-C3-N4 -177°; S2-C3-N4-H14 178°; S2-C3-O5-H16 -53°; S2-C3-C6-C7 56°; C3-C6-C7-C8 179°	0.00
2	C1-S2-C3-N4 -170°; S2-C3-N4-H14 47°; S2-C3-O5-H16 -160°; S2-C3-C6-C7 59°; C3-C6-C7-C8 179°	0.61
3	C1-S2-C3-N4 -176°; S2-C3-N4-H14 -54°; S2-C3-O5-H16 -62°; S2-C3-C6-C7 62°; C3-C6-C7-C8 -83°	0.75
4	C1-S2-C3-N4 -55°; S2-C3-N4-H14 -176°; S2-C3-O5-H16 50°; S2-C3-C6-C7 64°; C3-C6-C7-C8 179°	1.34
5	C1-S2-C3-N4 -54°; S2-C3-N4-H14 67°; S2-C3-O5-H16 48°; S2-C3-C6-C7 -62°; C3-C6-C7-C8 80°	1.49

**CC(C)C/N=C/CS(C)(=O)=O**

conformer	shape	energy above the lowest (kcal/mol)
1	C1-C2-C4-N5 167°; C2-C4-N5-C6 111°; N5-C6-C7-S8 92°; C6-C7-S8-C9 -73°	0.00
2	C1-C2-C4-N5 -63°; C2-C4-N5-C6 123°; N5-C6-C7-S8 -103°; C6-C7-S8-C9 70°	0.30
3	C1-C2-C4-N5 177°; C2-C4-N5-C6 -113°; N5-C6-C7-S8 -98°; C6-C7-S8-C9 69°	0.40
4	C1-C2-C4-N5 -68°; C2-C4-N5-C6 114°; N5-C6-C7-S8 94°; C6-C7-S8-C9 -74°	0.64
5	C1-C2-C4-N5 -62°; C2-C4-N5-C6 -122°; N5-C6-C7-S8 106°; C6-C7-S8-C9 -69°	0.78

**CC(C)(C)COC(=O)CC1CC1**

conformer	shape	energy above the lowest (kcal/mol)
1	C1-C2-C5-O6 61°; C2-C5-O6-C7 -103°; C5-O6-C7-O8 -3°; O6-C7-C9-C10 -68°; C7-C9-C10-C11 -76°	0.00
2	C1-C2-C5-O6 -61°; C2-C5-O6-C7 178°; C5-O6-C7-O8 1°; O6-C7-C9-C10 -174°; C7-C9-C10-C11 87°	0.22
3	C1-C2-C5-O6 -62°; C2-C5-O6-C7 176°; C5-O6-C7-O8 0°; O6-C7-C9-C10 50°; C7-C9-C10-C11 149°	0.28
4	C1-C2-C5-O6 179°; C2-C5-O6-C7 167°; C5-O6-C7-O8 1°; O6-C7-C9-C10 42°; C7-C9-C10-C11 148°	0.39
5	C1-C2-C5-O6 -180°; C2-C5-O6-C7 106°; C5-O6-C7-O8 1°; O6-C7-C9-C10 171°; C7-C9-C10-C11 -85°	0.45